## Electron affinities of radicals (computed, isolated molecules, 298.15 K, from a machine-learned potential, ±0.02 eV)

radical: anion | electron affinity (eV)
- COC1=C[N]C(Oc2ccccc2)=C1: COc1c[n-]c(Oc2ccccc2)c1 | 2.019
- C=C[CH]C(N)=O: C=C[CH-]C(N)=O | 1.583
- C=CCC([NH])=O: C=CCC([NH-])=O | 2.954
- CSc1cccc(C=CCC[NH])c1: CSc1cccc(C=CCC[NH-])c1 | 1.336
- [O]c1ccncn1: [O-]c1ccncn1 | 3.456
- CC(=O)[CH]C(=O)C(=O)c1ccc(C#N)cc1: CC(=O)[CH-]C(=O)C(=O)c1ccc(C#N)cc1 | 3.593
- [O]C(=O)c1ncc(Cc2ccccc2)cn1: O=C([O-])c1ncc(Cc2ccccc2)cn1 | 3.603
- C=CC[C](O)C(=O)CC(F)F: C=CC[C-](O)C(=O)CC(F)F | 1.806
- C=CCC([O])C(=O)CC(F)F: C=CCC([O-])C(=O)CC(F)F | 2.881
- C=CCC(O)C(=O)[CH]C(F)F: C=CCC(O)C(=O)[CH-]C(F)F | 3.031